# Geometry and vibrations (computed, gas phase, Å, at the energy minimum)

## CC(=O)Nc1ccc(NC(=O)N[C@H]2N[C@H]2O)c(P(C)C)c1, C13H19N4O3P

Harmonic vibrations (cm^-1): 16, 18, 31, 45, 48, 56, 66, 79, 87, 98, 107, 134, 169, 178, 192, 203, 203, 224, 261, 274, 276, 309, 322, 375, 386, 412, 435, 460, 462, 480, 520, 538, 572, 575, 599, 623, 630, 669, 688, 713, 732, 738, 772, 793, 810, 833, 842, 844, 894, 896, 912, 932, 937, 945, 973, 975, 980, 1015, 1026, 1044, 1057, 1074, 1100, 1152, 1169, 1198, 1224, 1237, 1258, 1262, 1280, 1297, 1320, 1323, 1328, 1336, 1348, 1391, 1405, 1424, 1444, 1464, 1468, 1477, 1478, 1479, 1498, 1508, 1545, 1552, 1589, 1642, 1656, 1749, 1764, 3032, 3034, 3055, 3121, 3122, 3132, 3132, 3133, 3158, 3164, 3164, 3204, 3240, 3252, 3537, 3538, 3603, 3642, 3824
Zero-point energy: 201.6 kcal/mol
Entropy at 298.15 K (vibrations below 60 cm^-1 counted as 60): 675.9 J/(mol K)
Rotational constants (GHz): 0.557, 0.119, 0.102

40
CC(=O)Nc1ccc(NC(=O)N[C@H]2N[C@H]2O)c(P(C)C)c1
H 0.7338 1.3531 6.3777
N -0.2557 -0.1725 1.6196
C 1.8065 -0.1296 -4.6338
H 2.9319 0.9472 -6.0777
C -0.2190 -0.0707 5.2056
C -2.6266 -1.5980 -1.7214
P -2.2095 -0.1548 -0.6704
C -2.6309 1.2120 -1.8166
H 2.5039 -0.6912 -6.5566
N 2.3206 -0.1885 -3.3695
H -2.2914 -2.5100 -1.2304
O -2.3835 0.9863 5.7074
H -3.7091 -1.6486 -1.8373
H -2.2878 1.9269 5.5350
H -2.2938 2.1568 -1.3937
H -1.2631 -0.1572 1.5520
H 3.4735 -0.2380 -1.0371
C 0.2951 -0.2506 2.8733
H 3.8284 -0.4220 -5.4033
C 1.7973 -0.2163 0.2754
H -2.1819 1.0809 -2.8009
C 1.6304 -0.1897 -2.1415
N -0.0114 1.3131 5.6937
H -2.1642 -1.5323 -2.7063
H -3.7148 1.2519 -1.9230
N -0.6560 -0.2311 3.8744
H 2.3960 -0.2392 1.1698
O 0.6151 -0.0951 -4.8826
C 0.4021 -0.1898 0.3827
C 0.2448 -0.1687 -2.0371
O 1.4818 -0.3608 3.1175
H -0.3408 -0.1528 -2.9414
C 2.3922 -0.2166 -0.9730
H -1.5738 0.1368 3.6814
C -0.3781 -0.1690 -0.7869
H 3.3220 -0.2135 -3.2978
H -1.1663 0.1980 7.1921
H 0.4800 -0.8211 5.5403
C 2.8475 -0.0804 -5.7273
C -1.1453 0.5455 6.1680

## CC(=O)Nc1ccc(NS(=O)(=O)[C@H]2CCCS[C@H]2C)cc1, C14H20N2O3S2

Harmonic vibrations (cm^-1): 16, 20, 35, 41, 49, 62, 96, 103, 126, 158, 171, 175, 219, 233, 241, 267, 271, 302, 310, 340, 353, 375, 394, 413, 419, 428, 459, 512, 520, 524, 531, 564, 576, 619, 624, 642, 678, 688, 717, 731, 771, 813, 833, 837, 854, 868, 873, 910, 914, 943, 966, 972, 984, 1000, 1019, 1022, 1036, 1057, 1058, 1077, 1105, 1136, 1153, 1166, 1190, 1200, 1214, 1245, 1256, 1259, 1274, 1277, 1294, 1304, 1324, 1341, 1343, 1354, 1374, 1389, 1394, 1406, 1421, 1426, 1463, 1472, 1479, 1485, 1493, 1498, 1503, 1510, 1550, 1567, 1644, 1665, 1760, 3032, 3044, 3047, 3049, 3052, 3055, 3078, 3084, 3098, 3111, 3128, 3131, 3138, 3164, 3170, 3172, 3225, 3256, 3582, 3640
Zero-point energy: 210.1 kcal/mol
Entropy at 298.15 K (vibrations below 60 cm^-1 counted as 60): 632.1 J/(mol K)
Rotational constants (GHz): 0.431, 0.138, 0.121

41
CC(=O)Nc1ccc(NS(=O)(=O)[C@H]2CCCS[C@H]2C)cc1
H -2.1946 4.5489 -4.5810
C -2.2816 0.9158 -1.6459
O -1.0550 -2.6472 2.8532
C 2.7830 -0.6669 1.6055
H -1.5841 -0.2428 2.5969
C 1.3852 -4.2067 1.3147
C -1.3627 4.9554 -4.0093
C 1.4185 -1.1417 2.0990
H 0.6087 -3.3322 -0.4813
H -0.7621 1.8232 1.7624
S 2.8076 -2.5572 -0.4156
H 0.8723 -0.2899 2.5091
H -1.4939 6.0251 -3.8820
H 0.4207 -4.5008 1.7271
H -2.7611 -0.9845 -0.7687
H 1.5340 -1.8605 2.9111
O -1.7273 -2.8018 0.4639
H 2.0444 -3.9704 2.1483
C -1.1848 2.5137 -0.2154
H 3.8201 -2.5602 1.7657
H -2.7108 0.6573 -2.6059
C -1.7569 0.3094 0.6156
C -1.1966 1.5681 0.8038
N -1.7431 3.0615 -2.5544
H -2.1736 2.6996 -3.3867
C 3.6106 -1.7974 1.0146
H 4.5659 -1.4294 0.6433
H -0.7558 3.4883 -0.0590
H 2.6485 0.1099 0.8498
S -1.0698 -2.1137 1.5281
H 0.4611 -1.0460 0.1699
H -0.4418 4.7890 -4.5667
H 1.8104 -5.0515 0.7779
C -1.7219 2.1823 -1.4588
C -2.3149 -0.0133 -0.6198
C 1.2321 -3.0296 0.3599
H 3.3273 -0.2223 2.4413
C -1.2210 4.3256 -2.6441
N -1.7717 -0.6287 1.6828
O -0.6668 4.8946 -1.7246
C 0.6020 -1.7728 0.9753

## CC(=O)Nc1ccc(O)c(CN)c1O, C9H12N2O3

Harmonic vibrations (cm^-1): 53, 67, 74, 107, 111, 158, 221, 252, 280, 318, 328, 333, 370, 379, 431, 500, 517, 534, 543, 601, 630, 641, 648, 701, 766, 794, 805, 819, 842, 906, 935, 943, 985, 997, 1034, 1062, 1063, 1100, 1172, 1187, 1243, 1266, 1287, 1316, 1318, 1360, 1391, 1411, 1422, 1471, 1479, 1495, 1516, 1526, 1536, 1575, 1650, 1652, 1675, 1712, 3039, 3061, 3111, 3144, 3153, 3173, 3217, 3372, 3405, 3502, 3590, 3634
Zero-point energy: 132.8 kcal/mol
Entropy at 298.15 K (vibrations below 60 cm^-1 counted as 60): 476.9 J/(mol K)
Rotational constants (GHz): 1.492, 0.412, 0.336

26
CC(=O)Nc1ccc(O)c(CN)c1O
H 1.6024 -4.4571 -0.4532
H 1.6610 0.9059 0.9515
N 1.0007 -3.6909 -0.7234
C -1.8681 0.4201 -0.4878
H -0.7846 2.7374 -0.7872
H 2.0184 -2.1866 0.4314
C 1.0342 -2.6303 0.3017
O -1.6418 -3.1884 -0.5385
C 0.3891 -0.2024 0.0902
C 0.0352 -1.5531 -0.0257
C 0.4854 2.8616 0.7641
N -0.2702 2.1824 -0.1261
C -0.5705 0.7902 -0.1417
C -2.2222 -0.9075 -0.6351
H 1.3529 -3.3302 -1.6011
H -0.8172 -3.7074 -0.6536
H 0.7516 -3.0982 1.2476
O 1.1361 2.3142 1.6518
H -2.6049 1.1952 -0.6563
H 0.2766 4.8120 1.5543
H -3.2223 -1.1971 -0.9198
C -1.2671 -1.8951 -0.4063
C 0.5123 4.3574 0.5957
H 1.5227 4.6565 0.3255
O 1.6723 0.0923 0.4008
H -0.1820 4.7191 -0.1588